Deprotonation enthalpies (calculated, gas phase, 298.15 K, from a machine-learned potential, ±0.5 kcal/mol):

**NCc1nccc(C(=O)O)n1**

ion formed: atom | deprotonation enthalpy (kcal/mol)
NCc1nccc(C(=O)[O-])n1: O | 335.3

**NCc1nccc(C(N)=O)n1**

[NH-]C(=O)c1ccnc(CN)n1: N | 353.3
[NH-]Cc1nccc(C(N)=O)n1: N | 382.9

**NCc1nccc(C2CC2)n1**

[NH-]Cc1nccc(C2CC2)n1: N | 390.7